Geometry of CCCOc1cccc(C(F)(F)F)c1, C10H11F3O, calculated (isolated molecules, Å, at the energy minimum):

25
CCCOc1cccc(C(F)(F)F)c1
C 0.4675 -1.0324 0.3172
C -2.6873 2.7230 -0.5462
H -3.3772 3.4329 -0.9987
C 1.9054 0.8423 -0.1767
H -2.2371 1.6820 -2.3835
F 1.4977 -4.0009 0.3738
H 2.0128 1.8380 -0.5821
F 2.2802 -3.4248 2.2924
C 2.8265 -1.1204 0.8813
H -1.7148 3.2024 -0.4572
H -0.4968 -1.5145 0.3188
C 1.5690 -1.6993 0.8545
C -2.5877 1.4521 -1.3767
H -1.6494 -0.4934 -1.3506
C 2.9838 0.1625 0.3588
H -3.0460 2.5006 0.4592
C -1.6595 0.4291 -0.7644
C 1.3798 -3.0987 1.3606
O -0.3524 0.9919 -0.7407
C 0.6407 0.2467 -0.1996
H -3.5702 0.9878 -1.4777
H -1.9716 0.1897 0.2572
H 3.9558 0.6338 0.3762
F 0.1667 -3.2776 1.8991
H 3.6638 -1.6529 1.3052

Rotational constants (GHz): 1.266, 0.340, 0.288